Conformers of CN(C)c1cc(C(F)(F)F)cc(S(C)(=O)=O)c1, computed (gas phase, atoms numbered as in the SMILES, hydrogens last, ±0.1 kcal/mol):

{"conformer": "1", "shape": "C1-N2-C4-C5 165°; C5-C6-C7-F8 -46°; C11-C12-S13-C14 82°", "energy_above_the_lowest_kcal_per_mol": 0.00}
{"conformer": "2", "shape": "C1-N2-C4-C5 -14°; C5-C6-C7-F8 31°; C11-C12-S13-C14 84°", "energy_above_the_lowest_kcal_per_mol": 0.09}